# Reaction energies, calculated (gas phase, 298.15 K, ±2 kJ/mol)

reaction,type,reaction enthalpy (kJ/mol)
O=C(Nc1nnns1)C1CCCCCC1 + methane (C) = CC1CCCCCC1 + O=CNc1nnns1,exchange of groups with methane,45.5
O=C(Nc1nnns1)C1CCCCCC1 + water (O) = Nc1nnns1 + O=C(O)C1CCCCCC1,hydrolysis of the C(=O)-N bond,15.5
O=C(Nc1nnns1)C1CCCCCC1 + chlorine (ClCl) = O=C(Nc1nnns1)C1CCCC(Cl)CC1 + hydrogen chloride (Cl),chlorination of a saturated carbon,-133.6
O=C(Nc1nnns1)C1CCCCCC1 + chlorine (ClCl) = O=C(Nc1nnns1)C1(Cl)CCCCCC1 + hydrogen chloride (Cl),chlorination of a saturated carbon,-131.9
Sc1ncn[nH]1 + nitric acid (O[N+](=O)[O-]) = O=[N+]([O-])c1n[nH]c(S)n1 + water (O),nitration of the aromatic ring with nitric acid,-89.2
Sc1ncn[nH]1 + chlorine (ClCl) = Sc1nc(Cl)n[nH]1 + hydrogen chloride (Cl),chlorination of the aromatic ring,-110.8
C=CC(S)N=C=O + methane (C) = propene (C=CC) + O=C=NCS,exchange of groups with methane,20.2
C=CC(S)N=C=O + chlorine (ClCl) = C=CC(S)(Cl)N=C=O + hydrogen chloride (Cl),chlorination of a saturated carbon,-112.1
C=CC(S)N=C=O + bromine (BrBr) = O=C=NC(S)C(Br)CBr,addition of bromine to the C=C bond,-122.3
C=CC(S)N=C=O + water (O) = CC(O)C(S)N=C=O,addition of water to the C=C bond,-60.3